Vibrations, computed (gas phase, harmonic)

S[C@H]1N[C@H]1C1CC1, C5H9NS

Harmonic vibrations (cm^-1): 60, 141, 206, 245, 293, 348, 430, 520, 700, 760, 816, 827, 863, 891, 920, 955, 978, 1052, 1067, 1077, 1110, 1136, 1161, 1175, 1204, 1224, 1267, 1293, 1334, 1341, 1475, 1479, 1523, 2696, 3130, 3146, 3150, 3173, 3178, 3233, 3246, 3490
Zero-point energy: 83.4 kcal/mol
Entropy at 298.15 K (vibrations below 60 cm^-1 counted as 60): 359.1 J/(mol K)
Rotational constants (GHz): 4.192, 1.375, 1.157

CCOc1ccncc1C(=O)Nc1nncc(C(F)(F)F)c1O, C13H11F3N4O3

Harmonic vibrations (cm^-1): 15, 29, 37, 56, 64, 73, 90, 107, 120, 153, 168, 185, 228, 249, 263, 278, 291, 309, 346, 363, 365, 388, 419, 439, 507, 525, 533, 568, 581, 597, 608, 636, 651, 672, 713, 721, 756, 767, 794, 801, 822, 831, 849, 877, 900, 941, 950, 953, 958, 969, 1013, 1069, 1085, 1125, 1146, 1157, 1178, 1187, 1206, 1207, 1213, 1233, 1265, 1296, 1307, 1311, 1334, 1349, 1368, 1383, 1406, 1436, 1444, 1490, 1496, 1501, 1506, 1520, 1535, 1594, 1600, 1614, 1636, 1654, 1708, 3040, 3057, 3074, 3091, 3141, 3146, 3180, 3208, 3224, 3234, 3508
Zero-point energy: 152.9 kcal/mol
Entropy at 298.15 K (vibrations below 60 cm^-1 counted as 60): 612.9 J/(mol K)
Rotational constants (GHz): 0.532, 0.128, 0.106

N#C/C=N/CC1CC1, C6H8N2

Harmonic vibrations (cm^-1): 53, 88, 126, 183, 251, 357, 392, 425, 494, 609, 778, 816, 848, 913, 938, 958, 1013, 1041, 1054, 1061, 1080, 1139, 1196, 1201, 1225, 1278, 1344, 1377, 1432, 1475, 1496, 1522, 1680, 2285, 2980, 3065, 3081, 3142, 3149, 3183, 3231, 3244
Zero-point energy: 81.8 kcal/mol
Entropy at 298.15 K (vibrations below 60 cm^-1 counted as 60): 374.3 J/(mol K)
Rotational constants (GHz): 7.059, 0.864, 0.816

COC(=O)[C@H](Cl)CNC(C)=O, C6H10ClNO3

Harmonic vibrations (cm^-1): 54, 70, 78, 94, 102, 131, 165, 203, 207, 234, 307, 344, 384, 433, 499, 537, 601, 650, 688, 752, 828, 852, 923, 976, 1009, 1026, 1061, 1089, 1145, 1187, 1207, 1230, 1259, 1276, 1289, 1359, 1403, 1410, 1471, 1479, 1479, 1496, 1497, 1509, 1552, 1751, 1812, 3055, 3069, 3080, 3128, 3133, 3140, 3160, 3165, 3186, 3636
Zero-point energy: 104.2 kcal/mol
Entropy at 298.15 K (vibrations below 60 cm^-1 counted as 60): 466.7 J/(mol K)
Rotational constants (GHz): 1.054, 0.904, 0.614

CO/C(CC(C)(C)C)=N/Cc1ccncc1, C13H20N2O

Harmonic vibrations (cm^-1): 14, 26, 37, 76, 97, 118, 186, 201, 220, 222, 238, 246, 293, 295, 300, 315, 352, 385, 389, 397, 430, 440, 480, 485, 596, 613, 677, 715, 738, 785, 804, 836, 852, 892, 906, 937, 953, 956, 963, 979, 1005, 1008, 1022, 1033, 1057, 1087, 1087, 1098, 1118, 1182, 1184, 1220, 1228, 1239, 1243, 1266, 1272, 1279, 1298, 1329, 1342, 1363, 1391, 1403, 1406, 1432, 1444, 1475, 1480, 1487, 1489, 1490, 1491, 1498, 1508, 1513, 1516, 1522, 1530, 1610, 1648, 1730, 3018, 3023, 3025, 3032, 3051, 3052, 3061, 3098, 3100, 3105, 3106, 3107, 3110, 3117, 3129, 3166, 3166, 3170, 3184, 3216
Zero-point energy: 196.6 kcal/mol
Entropy at 298.15 K (vibrations below 60 cm^-1 counted as 60): 537.4 J/(mol K)
Rotational constants (GHz): 0.786, 0.321, 0.268

CO/C(CC(C)(C)C)=N\Cc1ccncc1, C13H20N2O

Harmonic vibrations (cm^-1): 12, 17, 32, 64, 110, 115, 132, 192, 203, 211, 229, 250, 258, 270, 290, 307, 349, 370, 386, 395, 416, 454, 483, 504, 562, 633, 678, 706, 738, 779, 809, 829, 849, 896, 910, 934, 953, 956, 964, 972, 996, 1007, 1008, 1046, 1052, 1087, 1090, 1106, 1131, 1162, 1178, 1213, 1218, 1238, 1242, 1253, 1271, 1276, 1287, 1326, 1343, 1368, 1390, 1402, 1407, 1432, 1444, 1463, 1481, 1482, 1487, 1490, 1494, 1510, 1511, 1513, 1522, 1524, 1531, 1610, 1651, 1729, 3008, 3022, 3025, 3033, 3042, 3047, 3065, 3097, 3101, 3102, 3105, 3108, 3114, 3129, 3129, 3158, 3165, 3169, 3183, 3220
Zero-point energy: 196.2 kcal/mol
Entropy at 298.15 K (vibrations below 60 cm^-1 counted as 60): 545.5 J/(mol K)
Rotational constants (GHz): 1.008, 0.244, 0.212